Bonds broken and formed (calculated, isolated molecules, 298.15 K, bond dissociation enthalpies in kcal/mol, from a machine-learned potential, ±0.6 kcal/mol):

CC(=O)OCC(=O)c1cccc(CN)c1 + bromine (BrBr) → NCBr + CC(=O)OCC(=O)c1cccc(Br)c1
Broken: C-C in CC(=O)OCC(=O)c1cccc(CN)c1 96.0, Br-Br in bromine (BrBr) 46.0
Formed: C-Br in NCBr 68.1, C-Br in CC(=O)OCC(=O)c1cccc(Br)c1 81.6
ΔH = 142.0 - 149.7 = -7.7 kcal/mol

O=C(O)C1CCCCN1 + hydrogen ([H][H]) → water (O) + O=CC1CCCCN1
Broken: O-C in O=C(O)C1CCCCN1 108.1, H-H in hydrogen ([H][H]) 104.1
Formed: O-H in water (O) 118.6, C-H in O=CC1CCCCN1 87.7
ΔH = 212.2 - 206.3 = 5.9 kcal/mol

O=C(NC1CCCCC1)c1ccccc1 + hydrogen ([H][H]) → O=CNC1CCCCC1 + benzene (c1ccccc1)
Broken: C-C in O=C(NC1CCCCC1)c1ccccc1 100.9, H-H in hydrogen ([H][H]) 104.1
Formed: C-H in O=CNC1CCCCC1 93.9, C-H in benzene (c1ccccc1) 112.6
ΔH = 205.0 - 206.5 = -1.5 kcal/mol